**Computed bond strengths (gas phase, 298.15 K, some bonds left out, machine-learned potential, ±0.019 eV)**

Brc1cnc[nH]1:

| bond | radicals formed | bond dissociation enthalpy (eV) |
| --- | --- | --- |
| C-Br | [Br] + [c]1cnc[nH]1 | 3.745 |
| N-H | BrC1=CN=C[N]1 + [H] | 3.982 |
| C-H | Brc1cn[c][nH]1 + [H] | 5.060 |
| C-H | Brc1[c]nc[nH]1 + [H] | 5.150 |

Sc1cccs1:

| bond | radicals formed | bond dissociation enthalpy (eV) |
| --- | --- | --- |
| S-H | [S]c1cccs1 + [H] | 3.235 |
| C-S | [SH] + [c]1cccs1 | 3.985 |
| C-H | Sc1c[c]cs1 + [H] | 4.999 |
| C-H | Sc1[c]ccs1 + [H] | 5.041 |
| C-H | Sc1cc[c]s1 + [H] | 5.069 |

CCC=C=CCC:

| bond | radicals formed | bond dissociation enthalpy (eV) |
| --- | --- | --- |
| C-C | [CH3] + [CH2]C=C=CCC | 3.323 |
| C-C | [CH2]C + [CH]=C=CCC | 3.405 |
| C-H | C[CH]C=C=CCC + [H] | 3.761 |
| C-H | CC[C]=C=CCC + [H] | 3.813 |
| C-H | [CH2]CC=C=CCC + [H] | 4.403 |

Nc1nncn1C(=O)O:

| bond | radicals formed | bond dissociation enthalpy (eV) |
| --- | --- | --- |
| C-N | NC1=NN=C[N]1 + O=[C]O | 3.399 |
| N-H | [NH]c1nncn1C(=O)O + [H] | 3.839 |
| C-O | Nc1nncn1[C]=O + [OH] | 4.846 |
| C-N | [NH2] + O=C(O)n1[c]nnc1 | 5.032 |
| C-H | Nc1nn[c]n1C(=O)O + [H] | 5.160 |